# Calculated conformers (gas phase, atoms numbered as in the SMILES, hydrogens last, ±0.004 eV)

## CN(C)[C@H]1CC[C@@H](S(C)(=O)=O)CC1

conformer  shape                                                                   relative energy (eV)
1          C1-N2-C4-C5 180°; C6-C7-S8-C9 78°; N2 on C4 equatorial; S8 on C7 axial  0.000
2          C1-N2-C4-C5 45°; C6-C7-S8-C9 179°                                       0.035
3          C1-N2-C4-C5 161°; C6-C7-S8-C9 -178°                                     0.043
4          C1-N2-C4-C5 45°; C6-C7-S8-C9 -69°                                       0.055
5          C1-N2-C4-C5 -64°; C6-C7-S8-C9 -68°                                      0.066

## CN(C)[C@H]1CC[C@H](S(C)(=O)=O)CC1

conformer  shape                                                                         relative energy (eV)
1          C1-N2-C4-C5 178°; C6-C7-S8-C9 175°; N2 on C4 equatorial; S8 on C7 equatorial  0.000
2          C1-N2-C4-C5 -73°; C6-C7-S8-C9 62°; N2 on C4 equatorial; S8 on C7 equatorial   0.002
3          C1-N2-C4-C5 180°; C6-C7-S8-C9 -63°; N2 on C4 equatorial; S8 on C7 equatorial  0.015
4          C1-N2-C4-C5 -172°; C6-C7-S8-C9 69°                                            0.195
5          C1-N2-C4-C5 73°; C6-C7-S8-C9 178°                                             0.206

## CN(C)[C@H]1CC[C@@H](S)CC1

conformer  shape                                                                      relative energy (eV)
1          C1-N2-C4-C5 72°; C6-C7-S8-H23 -176°; N2 on C4 equatorial; S8 on C7 axial   0.000
2          C1-N2-C4-C5 180°; C6-C7-S8-H23 62°; N2 on C4 equatorial; S8 on C7 axial    0.001
3          C1-N2-C4-C5 -73°; C6-C7-S8-H23 61°; N2 on C4 equatorial; S8 on C7 axial    0.003
4          C1-N2-C4-C5 180°; C6-C7-S8-H23 -176°; N2 on C4 equatorial; S8 on C7 axial  0.016
5          C1-N2-C4-C5 -168°; C6-C7-S8-H23 -173°                                      0.190